## Conformers (calculated, isolated molecules, atoms numbered as in the SMILES, hydrogens last, machine-learned potential, ±0.1 kcal/mol)

### NN[C@@H]1CCC[C@H]2OCS[C@@H]12

conformer,shape,energy above the lowest (kcal/mol)
1,H12-N1-N2-C3 86°; N1-N2-C3-C4 -72°; N2 on C3 equatorial; O8 on C7 axial; S10 on C11 equatorial,0.00
2,H12-N1-N2-C3 -88°; N1-N2-C3-C4 -72°; N2 on C3 equatorial; O8 on C7 axial; S10 on C11 equatorial,0.08
3,H12-N1-N2-C3 95°; N1-N2-C3-C4 71°; N2 on C3 equatorial; O8 on C7 axial; S10 on C11 equatorial,0.22
4,H12-N1-N2-C3 -91°; N1-N2-C3-C4 -164°; N2 on C3 equatorial; O8 on C7 axial; S10 on C11 equatorial,1.36
5,H12-N1-N2-C3 -84°; N1-N2-C3-C4 66°; N2 on C3 equatorial; O8 on C7 axial; S10 on C11 equatorial,1.56

### NN[C@@H]1CCC[C@H]2OCS[C@H]12

conformer,shape,energy above the lowest (kcal/mol)
1,H12-N1-N2-C3 -81°; N1-N2-C3-C4 -155°; N2 on C3 axial; O8 on C7 equatorial; S10 on C11 equatorial,0.00
2,H12-N1-N2-C3 -73°; N1-N2-C3-C4 -154°; N2 on C3 axial; O8 on C7 equatorial; S10 on C11 equatorial,2.75
3,H12-N1-N2-C3 91°; N1-N2-C3-C4 -62°; N2 on C3 axial; O8 on C7 equatorial; S10 on C11 equatorial,3.37
4,H12-N1-N2-C3 -152°; N1-N2-C3-C4 69°,3.74
5,H12-N1-N2-C3 -33°; N1-N2-C3-C4 -70°,4.36

### NN[C@@H]1CCCC[C@@H]([C@@H](O)[C@@H]2CCO[C@@H]2C(N)=O)C1

conformer,shape,energy above the lowest (kcal/mol)
1,H20-N1-N2-C3 -88°; N1-N2-C3-C4 -70°; C7-C8-C9-O10 82°; C8-C9-O10-H34 -59°; C8-C9-C11-C12 -175°,0.00
2,H20-N1-N2-C3 -79°; N1-N2-C3-C4 -59°; C7-C8-C9-O10 70°; C8-C9-O10-H34 -155°; C8-C9-C11-C12 -164°; hydrogen bond N2-H···O18 2.27 Å,0.98
3,H20-N1-N2-C3 32°; N1-N2-C3-C4 -62°; C7-C8-C9-O10 -171°; C8-C9-O10-H34 -151°; C8-C9-C11-C12 -66°; hydrogen bond O10-H···O18 1.95 Å,1.18
4,H20-N1-N2-C3 88°; N1-N2-C3-C4 -170°; C7-C8-C9-O10 57°; C8-C9-O10-H34 51°; C8-C9-C11-C12 -171°,1.59
5,H20-N1-N2-C3 -35°; N1-N2-C3-C4 -177°; C7-C8-C9-O10 63°; C8-C9-O10-H34 -152°; C8-C9-C11-C12 -88°; hydrogen bond O10-H···O18 1.93 Å,2.67